# Calculated bond lengths and angles (gas phase, atoms numbered as in the SMILES, hydrogens last)

## COC(CN)(OC)[S@](C)=O

bond: length (Å)
C1-O2: 1.424
O2-C3: 1.388
C3-C4: 1.523
C4-N5: 1.456
C3-O6: 1.397
O6-C7: 1.422
C3-S8: 1.886
S8-C9: 1.795
S8=O10: 1.490

angle: value (degrees)
C1-O2-C3: 114.7
O2-C3-C4: 116.5
O2-C3-O6: 112.7
O2-C3-S8: 105.8
C4-C3-O6: 104.6
C4-C3-S8: 109.0
O6-C3-S8: 107.9
C3-C4-N5: 111.9
C3-O6-C7: 115.6
C3-S8-C9: 99.2
C3-S8-O10: 105.5
C9-S8-O10: 107.0

## c1ccc(Oc2ccon2)cc1

bond: length (Å)
C1:C2: 1.392
C2:C3: 1.389
C3:C4: 1.387
C4-O5: 1.394
O5-C6: 1.342
C6:C7: 1.422
C7:C8: 1.350
C8:O9: 1.341
O9:N10: 1.398
C4:C11: 1.384
C11:C12: 1.391
C12:C1: 1.389
N10:C6: 1.307

angle: value (degrees)
C2-C1-C12: 119.8
C1-C2-C3: 120.6
C2-C3-C4: 118.7
C3-C4-O5: 121.5
C3-C4-C11: 121.7
O5-C4-C11: 116.7
C4-O5-C6: 118.6
O5-C6-C7: 122.7
O5-C6-N10: 124.3
C7-C6-N10: 113.1
C6-C7-C8: 102.4
C7-C8-O9: 111.0
C8-O9-N10: 108.8
O9-N10-C6: 104.6

## c1ncc2ncncc2n1

bond: length (Å)
C1:N2: 1.364
N2:C3: 1.310
C3:C4: 1.417
C4:N5: 1.359
N5:C6: 1.310
C6:N7: 1.364
N7:C8: 1.310
C8:C9: 1.417
C9:N10: 1.359
N10:C1: 1.310
C9:C4: 1.397

angle: value (degrees)
N2-C1-N10: 127.6
C1-N2-C3: 116.7
N2-C3-C4: 121.6
C3-C4-N5: 121.3
C3-C4-C9: 116.3
N5-C4-C9: 122.4
C4-N5-C6: 115.3
N5-C6-N7: 127.6
C6-N7-C8: 116.7
N7-C8-C9: 121.6
C8-C9-N10: 121.3
C8-C9-C4: 116.3
N10-C9-C4: 122.4
C9-N10-C1: 115.3

## O=C(CCl)SC[SiH3]

bond: length (Å)
O1=C2: 1.206
C2-C3: 1.515
C3-Cl4: 1.779
C2-S5: 1.762
S5-C6: 1.805
C6-Si7: 1.881

angle: value (degrees)
O1-C2-C3: 122.7
O1-C2-S5: 124.2
C3-C2-S5: 113.1
C2-C3-Cl4: 108.9
C2-S5-C6: 99.0
S5-C6-Si7: 111.2

## COC[C@H]1CC[C@H]1SC

bond: length (Å)
C1-O2: 1.408
O2-C3: 1.414
C3-C4: 1.501
C4-C5: 1.542
C5-C6: 1.543
C6-C7: 1.548
C7-S8: 1.799
S8-C9: 1.802
C7-C4: 1.561

angle: value (degrees)
C1-O2-C3: 111.3
O2-C3-C4: 109.5
C3-C4-C5: 117.4
C3-C4-C7: 121.7
C5-C4-C7: 88.6
C4-C5-C6: 88.5
C5-C6-C7: 89.0
C6-C7-S8: 109.3
C6-C7-C4: 87.7
S8-C7-C4: 116.7
C7-S8-C9: 100.1

## COC[C@H]1CC[C@@H]1SC

bond: length (Å)
C1-O2: 1.408
O2-C3: 1.411
C3-C4: 1.505
C4-C5: 1.546
C5-C6: 1.547
C6-C7: 1.542
C7-S8: 1.793
S8-C9: 1.800
C7-C4: 1.543

angle: value (degrees)
C1-O2-C3: 111.6
O2-C3-C4: 109.2
C3-C4-C5: 120.4
C3-C4-C7: 117.9
C5-C4-C7: 87.5
C4-C5-C6: 88.5
C5-C6-C7: 87.5
C6-C7-S8: 122.8
C6-C7-C4: 88.8
S8-C7-C4: 121.4
C7-S8-C9: 101.8